## Computed bond dissociation enthalpies (isolated molecules, 298.15 K, ±0.5 kcal/mol)

### CC(C)CNC(=O)CCl

bond: radicals formed | bond dissociation enthalpy (kcal/mol)
C-Cl: [CH2]C(=O)NCC(C)C + chlorine atom, [Cl] | 80.7
C-C: isopropyl radical, C[CH]C + [CH2]NC(=O)CCl | 82.6
C-C: CC(C)CN[C]=O + [CH2]Cl | 85.9
C-C: methyl radical, [CH3] + C[CH]CNC(=O)CCl | 89.5
C-H: CC(C)CNC(=O)[CH]Cl + hydrogen atom, [H] | 93.6
C-H: CC(C)[CH]NC(=O)CCl + hydrogen atom, [H] | 94.0
C-H: C[C](C)CNC(=O)CCl + hydrogen atom, [H] | 97.7
C-N: CC(C)C[NH] + O=[C]CCl | 99.2
C-N: [CH2]C(C)C + [NH]C(=O)CCl | 100.2
C-H: [CH2]C(C)CNC(=O)CCl + hydrogen atom, [H] | 102.2
N-H: CC(C)C[N]C(=O)CCl + hydrogen atom, [H] | 110.5

### CC(=C[N+](=O)[O-])CC#N

C-N: [CH]=C(C)CC#N + O=[N+][O-] | 70.0
C-H: CC([CH]C#N)=C[N+](=O)[O-] + hydrogen atom, [H] | 82.2
C-H: [CH2]C(=C[N+](=O)[O-])CC#N + hydrogen atom, [H] | 87.1
C-C: C[C]=C[N+](=O)[O-] + [CH2]C#N | 89.3
C-C: methyl radical, [CH3] + N#CC[C]=C[N+](=O)[O-] | 103.2
C-C: [CH2]C(C)=C[N+](=O)[O-] + [C]#N | 103.8
C-H: CC(=[C][N+](=O)[O-])CC#N + hydrogen atom, [H] | 116.3